# Calculated bond dissociation enthalpy by substituent (isolated molecules, 298.15 K, ±2 kJ/mol)

substituent: molecule | product | bond dissociation enthalpy (kJ/mol)
tert-butyl: CC(C)c1cncc(C(C)(C)C)c1 | CC(C)c1[c]c(C(C)(C)C)cnc1 + [H] | 460
isopropyl: CC(C)c1cncc(C(C)C)c1 | CC(C)c1[c]c(C(C)C)cnc1 + [H] | 463
methylthio: CSc1cncc(C(C)C)c1 | CSc1[c]c(C(C)C)cnc1 + [H] | 464
amino: CC(C)c1cncc(N)c1 | CC(C)c1[c]c(N)cnc1 + [H] | 468
methylsulfonyl: CC(C)c1cncc(S(C)(=O)=O)c1 | CC(C)c1[c]c(S(C)(=O)=O)cnc1 + [H] | 473

cyclopropyl: c1cc(C2CC2)c2cc(C3CC3)ccc2c1 | [c]1c(C2CC2)ccc2cccc(C3CC3)c12 + [H] | 470
ethyl: CCc1ccc2cccc(C3CC3)c2c1 | CCc1[c]c2c(C3CC3)cccc2cc1 + [H] | 471
H: c1ccc2c(C3CC3)cccc2c1 (1-cyclopropylnaphthalene) | [c]1cccc2cccc(C3CC3)c12 + [H] | 471
acetoxy: CC(=O)Oc1ccc2cccc(C3CC3)c2c1 | CC(=O)Oc1[c]c2c(C3CC3)cccc2cc1 + [H] | 473
acetamido: CC(=O)Nc1ccc2cccc(C3CC3)c2c1 | CC(=O)Nc1[c]c2c(C3CC3)cccc2cc1 + [H] | 474

tert-butyl: CC(C)(C)N1CCC(C(N)=O)C1 | CC(C)(C)N1[CH]CC(C(N)=O)C1 + [H] | 378
acetyl: CC(=O)N1CCC(C(N)=O)C1 | CC(=O)N1[CH]CC(C(N)=O)C1 + [H] | 386
amino: NC(=O)C1CCN(N)C1 | NC(=O)C1C[CH]N(N)C1 + [H] | 388
acetoxy: CC(=O)ON1CCC(C(N)=O)C1 | CC(=O)ON1[CH]CC(C(N)=O)C1 + [H] | 394
hydroxy: NC(=O)C1CCN(O)C1 | NC(=O)C1C[CH]N(O)C1 + [H] | 396